# Bond strengths (computed, gas phase, 298.15 K, from a machine-learned potential, ±1.9 kJ/mol)

## N#CCCC=N

bond: radicals formed | bond dissociation enthalpy (kJ/mol)
- C-C: [CH2]C#N + [CH2]C=N | 308.3
- C-H: N#CC[CH]C=N + hydrogen atom ([H]) | 377.6
- C-C: [CH2]CC#N + [CH]=N | 380.9
- N-H: [N]=CCCC#N + hydrogen atom ([H]) | 382.7
- C-H: N#C[CH]CC=N + hydrogen atom ([H]) | 391.4
- C-H: N#CCC[C]=N + hydrogen atom ([H]) | 403.5
- C-C: [C]#N + [CH2]CC=N | 511.2

## CC(=O)CSSCCCl

- C-S: [CH2]C(C)=O + [S]SCCCl | 223.1
- C-S: CC(=O)CS[S] + [CH2]CCl | 251.0
- S-S: CC(=O)C[S] + [S]CCCl | 277.2
- C-C: acetyl radical (C[C]=O) + [CH2]SSCCCl | 322.3
- C-Cl: [CH2]CSSCC(C)=O + chlorine atom ([Cl]) | 348.6
- C-C: [CH2]SSCC(C)=O + [CH2]Cl | 349.5
- C-C: methyl radical ([CH3]) + O=[C]CSSCCCl | 353.3
- C-H: CC(=O)[CH]SSCCCl + hydrogen atom ([H]) | 360.7
- C-H: CC(=O)CSS[CH]CCl + hydrogen atom ([H]) | 392.9
- C-H: [CH2]C(=O)CSSCCCl + hydrogen atom ([H]) | 402.7
- C-H: CC(=O)CSSC[CH]Cl + hydrogen atom ([H]) | 406.1